## Bond lengths and angles, computed (gas phase, atoms numbered as in the SMILES, hydrogens last)

### COc1[nH]ncc1[Si@@](C)(CCl)CCC[C@]12CCN[C@@H]1CSCS2

{"bond": "C1-O2", "length_angstrom": 1.424}
{"bond": "O2-C3", "length_angstrom": 1.341}
{"bond": "C3:N4", "length_angstrom": 1.351}
{"bond": "N4:N5", "length_angstrom": 1.359}
{"bond": "N5:C6", "length_angstrom": 1.324}
{"bond": "C6:C7", "length_angstrom": 1.421}
{"bond": "C7-Si8", "length_angstrom": 1.848}
{"bond": "Si8-C9", "length_angstrom": 1.861}
{"bond": "Si8-C10", "length_angstrom": 1.885}
{"bond": "C10-Cl11", "length_angstrom": 1.795}
{"bond": "Si8-C12", "length_angstrom": 1.882}
{"bond": "C12-C13", "length_angstrom": 1.536}
{"bond": "C13-C14", "length_angstrom": 1.525}
{"bond": "C14-C15", "length_angstrom": 1.534}
{"bond": "C15-C16", "length_angstrom": 1.531}
{"bond": "C16-C17", "length_angstrom": 1.551}
{"bond": "C17-N18", "length_angstrom": 1.480}
{"bond": "N18-C19", "length_angstrom": 1.462}
{"bond": "C19-C20", "length_angstrom": 1.512}
{"bond": "C20-S21", "length_angstrom": 1.814}
{"bond": "S21-C22", "length_angstrom": 1.809}
{"bond": "C22-S23", "length_angstrom": 1.804}
{"bond": "C7:C3", "length_angstrom": 1.385}
{"bond": "C19-C15", "length_angstrom": 1.546}
{"bond": "S23-C15", "length_angstrom": 1.812}

{"angle": "C1-O2-C3", "value_degrees": 116.1}
{"angle": "O2-C3-N4", "value_degrees": 123.9}
{"angle": "O2-C3-C7", "value_degrees": 127.6}
{"angle": "N4-C3-C7", "value_degrees": 108.4}
{"angle": "C3-N4-N5", "value_degrees": 112.1}
{"angle": "N4-N5-C6", "value_degrees": 103.6}
{"angle": "N5-C6-C7", "value_degrees": 113.8}
{"angle": "C6-C7-Si8", "value_degrees": 128.1}
{"angle": "C6-C7-C3", "value_degrees": 102.0}
{"angle": "Si8-C7-C3", "value_degrees": 129.6}
{"angle": "C7-Si8-C9", "value_degrees": 110.3}
{"angle": "C7-Si8-C10", "value_degrees": 108.8}
{"angle": "C7-Si8-C12", "value_degrees": 112.4}
{"angle": "C9-Si8-C10", "value_degrees": 109.9}

### COc1[nH]ncc1[Si@@](C)(CCl)CCC[C@]12CCN[C@H]1CSCS2

{"bond": "C1-O2", "length_angstrom": 1.421}
{"bond": "O2-C3", "length_angstrom": 1.338}
{"bond": "C3:N4", "length_angstrom": 1.352}
{"bond": "N4:N5", "length_angstrom": 1.361}
{"bond": "N5:C6", "length_angstrom": 1.324}
{"bond": "C6:C7", "length_angstrom": 1.422}
{"bond": "C7-Si8", "length_angstrom": 1.846}
{"bond": "Si8-C9", "length_angstrom": 1.861}
{"bond": "Si8-C10", "length_angstrom": 1.887}
{"bond": "C10-Cl11", "length_angstrom": 1.795}
{"bond": "Si8-C12", "length_angstrom": 1.885}
{"bond": "C12-C13", "length_angstrom": 1.534}
{"bond": "C13-C14", "length_angstrom": 1.522}
{"bond": "C14-C15", "length_angstrom": 1.528}
{"bond": "C15-C16", "length_angstrom": 1.539}
{"bond": "C16-C17", "length_angstrom": 1.525}
{"bond": "C17-N18", "length_angstrom": 1.465}
{"bond": "N18-C19", "length_angstrom": 1.473}
{"bond": "C19-C20", "length_angstrom": 1.522}
{"bond": "C20-S21", "length_angstrom": 1.806}
{"bond": "S21-C22", "length_angstrom": 1.828}
{"bond": "C22-S23", "length_angstrom": 1.793}
{"bond": "C7:C3", "length_angstrom": 1.386}
{"bond": "C19-C15", "length_angstrom": 1.571}
{"bond": "S23-C15", "length_angstrom": 1.825}

{"angle": "C1-O2-C3", "value_degrees": 116.1}
{"angle": "O2-C3-N4", "value_degrees": 124.2}
{"angle": "O2-C3-C7", "value_degrees": 127.6}
{"angle": "N4-C3-C7", "value_degrees": 108.2}
{"angle": "C3-N4-N5", "value_degrees": 112.3}
{"angle": "N4-N5-C6", "value_degrees": 103.6}
{"angle": "N5-C6-C7", "value_degrees": 113.9}
{"angle": "C6-C7-Si8", "value_degrees": 129.2}
{"angle": "C6-C7-C3", "value_degrees": 102.1}
{"angle": "Si8-C7-C3", "value_degrees": 128.7}
{"angle": "C7-Si8-C9", "value_degrees": 111.0}
{"angle": "C7-Si8-C10", "value_degrees": 108.8}
{"angle": "C7-Si8-C12", "value_degrees": 110.6}
{"angle": "C9-Si8-C10", "value_degrees": 108.6}

### COc1[nH]nnc1/C(C)=N\O

{"bond": "C1-O2", "length_angstrom": 1.432}
{"bond": "O2-C3", "length_angstrom": 1.333}
{"bond": "C3:N4", "length_angstrom": 1.348}
{"bond": "N4:N5", "length_angstrom": 1.347}
{"bond": "N5:N6", "length_angstrom": 1.294}
{"bond": "N6:C7", "length_angstrom": 1.373}
{"bond": "C7-C8", "length_angstrom": 1.465}
{"bond": "C8-C9", "length_angstrom": 1.495}
{"bond": "C8=N10", "length_angstrom": 1.282}
{"bond": "N10-O11", "length_angstrom": 1.408}
{"bond": "C7:C3", "length_angstrom": 1.380}

{"angle": "C1-O2-C3", "value_degrees": 114.9}
{"angle": "O2-C3-N4", "value_degrees": 118.9}
{"angle": "O2-C3-C7", "value_degrees": 136.8}
{"angle": "N4-C3-C7", "value_degrees": 104.3}
{"angle": "C3-N4-N5", "value_degrees": 111.6}
{"angle": "N4-N5-N6", "value_degrees": 106.8}
{"angle": "N5-N6-C7", "value_degrees": 110.0}
{"angle": "N6-C7-C8", "value_degrees": 119.3}
{"angle": "N6-C7-C3", "value_degrees": 107.3}
{"angle": "C8-C7-C3", "value_degrees": 133.3}
{"angle": "C7-C8-C9", "value_degrees": 117.9}
{"angle": "C7-C8-N10", "value_degrees": 125.1}
{"angle": "C9-C8-N10", "value_degrees": 116.9}
{"angle": "C8-N10-O11", "value_degrees": 111.8}